# Enthalpies of isomers, calculated (gas phase, 298.15 K)

## C10H5N5O3 (±0.03 eV)

| isomer | ΔH relative to the lowest isomer listed (eV) |
| --- | --- |
| N#C[C@H]1Oc2cncnc2[C@@H]1C(=O)c1ncno1 | 0.189 |
| O=C(Oc1cccc2ncncc12)c1nnno1 | 0.000 |

## C12H12 (±0.01 eV)

| isomer | ΔH relative to the lowest isomer listed (eV) |
| --- | --- |
| C#C/C=C\Cc1ccc(C)cc1 | 0.000 |
| C#C/C=C/Cc1ccc(C)cc1 | 0.013 |

## C9H8N2S (±0.02 eV)

| isomer | ΔH relative to the lowest isomer listed (eV) |
| --- | --- |
| Sc1nc(-c2ccccc2)c[nH]1 | 0.067 |
| Nc1ncccc1-c1cccs1 | 0.000 |
| Nc1ccc(-c2cncs2)cc1 | 0.076 |
| Sc1cc(-c2ccccc2)n[nH]1 | 0.559 |
| C#CNC(=S)Nc1ccccc1 | 2.011 |
| CSc1nncc2ccccc12 | 0.926 |
| C=Cc1nc2ccc(S)cc2[nH]1 | 0.251 |
| c1cc2c3c(ncc2[nH]1)SCC3 | 0.021 |